Relaxed molecules: computed positions (Å); atoms in the order of the SMILES, hydrogens last

## CC#CN(C(=O)O)C(C)C

Bonds of each atom but hydrogen, with their lengths:
C1: C2 1.459, H11 1.088, H12 1.090, H13 1.089
C2: C1 1.459, C3 1.204
C3: C2 1.204, N4 1.356
N4: C3 1.356, C5 1.369, C8 1.476
C5: N4 1.369, O6 1.209, O7 1.346
O6: C5 1.209
O7: C5 1.346, H14 0.964
C8: N4 1.476, C9 1.519, C10 1.518, H15 1.087
C9: C8 1.519, H16 1.089, H17 1.088, H18 1.090
C10: C8 1.518, H19 1.090, H20 1.089, H21 1.088

Double bond: C5=O6
Triple bond: C2#C3

Positions:
C1 0.368 -2.859 1.859
C2 0.043 -1.784 0.927
C3 -0.245 -0.922 0.137
N4 -0.515 0.105 -0.706
C5 -1.294 -0.061 -1.820
O6 -1.536 0.806 -2.627
O7 -1.767 -1.317 -1.916
C8 0.108 1.418 -0.447
C9 1.616 1.317 -0.595
C10 -0.305 1.930 0.921
H11 0.231 -2.537 2.889
H12 1.399 -3.190 1.735
H13 -0.284 -3.713 1.684
H14 -2.293 -1.322 -2.724
H15 -0.297 2.064 -1.222
H16 1.883 0.978 -1.595
H17 2.071 2.291 -0.426
H18 2.024 0.616 0.133
H19 0.038 1.252 1.703
H20 -1.388 2.020 0.991
H21 0.138 2.908 1.097

## COc1ccc(-c2ccc(C#N)cc2)[nH]1

Bonds of each atom but hydrogen, with their lengths:
C1: O2 1.420, H16 1.084, H17 1.091, H18 1.090
O2: C1 1.420, C3 1.344
C3: O2 1.344, C4 1.375, N15 1.358
C4: C3 1.375, C5 1.423, H19 1.074
C5: C4 1.423, C6 1.377, H20 1.077
C6: C5 1.377, C7 1.452, N15 1.385
C7: C6 1.452, C8 1.401, C14 1.401
C8: C7 1.401, C9 1.386, H21 1.081
C9: C8 1.386, C10 1.394, H22 1.080
C10: C9 1.394, C11 1.433, C13 1.398
C11: C10 1.433, N12 1.158
N12: C11 1.158
C13: C10 1.398, C14 1.382, H23 1.081
C14: C7 1.401, C13 1.382, H24 1.081
N15: C3 1.358, C6 1.385, H25 1.003

Triple bond: C11#N12
Aromatic bonds: C3:C4, C3:N15, C4:C5, C5:C6, C6:N15, C7:C8, C7:C14, C8:C9, C9:C10, C10:C13, C13:C14

Positions:
C1 -4.251 1.149 -2.021
O2 -3.354 0.148 -1.564
C3 -2.218 0.641 -1.042
C4 -1.734 1.916 -0.865
C5 -0.445 1.768 -0.280
C6 -0.191 0.425 -0.116
C7 0.955 -0.263 0.450
C8 0.864 -1.581 0.916
C9 1.967 -2.226 1.453
C10 3.188 -1.559 1.544
C11 4.330 -2.221 2.101
N12 5.254 -2.756 2.549
C13 3.292 -0.240 1.091
C14 2.190 0.392 0.546
N15 -1.307 -0.253 -0.579
H16 -5.110 0.626 -2.425
H17 -3.785 1.754 -2.800
H18 -4.560 1.791 -1.196
H19 -2.233 2.834 -1.112
H20 0.207 2.568 0.027
H21 -0.082 -2.104 0.888
H22 1.885 -3.241 1.813
H23 4.241 0.274 1.157
H24 2.286 1.401 0.171
H25 -1.390 -1.245 -0.705

## FC(F)/C=C/C=C\Cl

Bonds of each atom but hydrogen, with their lengths:
F1: C2 1.361
C2: F1 1.361, F3 1.362, C4 1.483, H9 1.089
F3: C2 1.362
C4: C2 1.483, C5 1.338, H10 1.083
C5: C4 1.338, C6 1.448, H11 1.084
C6: C5 1.448, C7 1.338, H12 1.083
C7: C6 1.338, Cl8 1.722, H13 1.077
Cl8: C7 1.722

Double bonds: C4=C5, C6=C7

C4=C5 E: C2 and C6 on opposite sides
C6=C7 Z: C5 and Cl8 on the same side

Positions:
F1 -1.102 2.766 -1.176
C2 -0.720 2.169 -0.014
F3 -1.567 2.630 0.948
C4 -0.833 0.695 -0.133
C5 0.224 -0.107 0.043
C6 0.147 -1.549 -0.067
C7 1.169 -2.397 0.094
Cl8 2.775 -1.897 0.462
H9 0.286 2.508 0.229
H10 -1.817 0.310 -0.369
H11 1.190 0.325 0.278
H12 -0.816 -1.987 -0.297
H13 1.062 -3.465 0.002

## C[S@@](=O)[C@H]1CC[C@@H](C2CC2)CC1

Bonds of each atom but hydrogen, with their lengths:
C1: S2 1.797, H13 1.087, H14 1.088, H15 1.089
S2: C1 1.797, O3 1.484, C4 1.819
O3: S2 1.484
C4: S2 1.819, C5 1.536, C12 1.533, H16 1.093
C5: C4 1.536, C6 1.526, H17 1.095, H18 1.089
C6: C5 1.526, C7 1.540, H19 1.091, H20 1.093
C7: C6 1.540, C8 1.507, C11 1.539, H21 1.095
C8: C7 1.507, C9 1.500, C10 1.500, H22 1.084
C9: C8 1.500, C10 1.507, H23 1.079, H24 1.080
C10: C8 1.500, C9 1.507, H25 1.080, H26 1.080
C11: C7 1.539, C12 1.521, H27 1.090, H28 1.095
C12: C4 1.533, C11 1.521, H29 1.091, H30 1.091

Double bond: S2=O3

C7 [C@@H]: H21, C8, C11 clockwise seen from C6

Positions:
C1 2.118 -0.327 3.373
S2 1.251 0.990 2.512
O3 2.054 2.220 2.723
C4 1.597 0.403 0.825
C5 0.868 -0.926 0.577
C6 0.464 -1.049 -0.889
C7 -0.562 0.029 -1.284
C8 -1.977 -0.457 -1.103
C9 -2.628 -1.272 -2.181
C10 -3.073 0.146 -1.931
C11 -0.326 1.325 -0.489
C12 1.146 1.500 -0.147
H13 1.631 -1.282 3.192
H14 2.075 -0.082 4.432
H15 3.153 -0.338 3.035
H16 2.682 0.283 0.781
H17 -0.031 -0.976 1.201
H18 1.499 -1.764 0.871
H19 0.048 -2.038 -1.087
H20 1.361 -0.956 -1.506
H21 -0.427 0.248 -2.348
H22 -2.241 -0.716 -0.084
H23 -3.295 -2.070 -1.892
H24 -2.050 -1.463 -3.073
H25 -2.789 0.892 -2.659
H26 -4.041 0.300 -1.477
H27 -0.702 2.180 -1.051
H28 -0.906 1.290 0.439
H29 1.748 1.434 -1.055
H30 1.351 2.476 0.295

## N#CC/C=C\C=C/[SiH3]

Bonds of each atom but hydrogen, with their lengths:
N1: C2 1.156
C2: N1 1.156, C3 1.466
C3: C2 1.466, C4 1.503, H9 1.087, H10 1.091
C4: C3 1.503, C5 1.340, H11 1.083
C5: C4 1.340, C6 1.453, H12 1.084
C6: C5 1.453, C7 1.348, H13 1.084
C7: C6 1.348, Si8 1.864, H14 1.085
Si8: C7 1.864, H15 1.476, H16 1.476, H17 1.475

Double bonds: C4=C5, C6=C7
Triple bond: N1#C2

C4=C5 Z: C3 and C6 on the same side
C6=C7 Z: C5 and Si8 on the same side

Positions:
N1 -2.819 -0.769 3.414
C2 -2.454 -0.997 2.341
C3 -1.976 -1.288 0.986
C4 -0.474 -1.298 0.922
C5 0.289 -0.475 0.189
C6 -0.178 0.608 -0.660
C7 0.631 1.418 -1.372
Si8 2.491 1.341 -1.461
H9 -2.411 -0.559 0.307
H10 -2.367 -2.266 0.702
H11 0.010 -2.051 1.532
H12 1.361 -0.624 0.240
H13 -1.248 0.777 -0.707
H14 0.144 2.198 -1.948
H15 3.105 2.021 -0.304
H16 2.967 -0.056 -1.485
H17 2.925 2.018 -2.697

## CO[C@@](O)(CS)c1ccc(F)cc1

Bonds of each atom but hydrogen, with their lengths:
C1: O2 1.420, H14 1.089, H15 1.086, H16 1.092
O2: C1 1.420, C3 1.411
C3: O2 1.411, O4 1.396, C5 1.530, C7 1.518
O4: C3 1.396, H17 0.968
C5: C3 1.530, S6 1.811, H18 1.088, H19 1.087
S6: C5 1.811, H20 1.337
C7: C3 1.518, C8 1.391, C13 1.394
C8: C7 1.391, C9 1.391, H21 1.080
C9: C8 1.391, C10 1.381, H22 1.081
C10: C9 1.381, F11 1.343, C12 1.383
F11: C10 1.343
C12: C10 1.383, C13 1.390, H23 1.081
C13: C7 1.394, C12 1.390, H24 1.082

Aromatic bonds: C7:C8, C7:C13, C8:C9, C9:C10, C10:C12, C12:C13

Positions:
C1 0.424 1.026 2.293
O2 1.256 0.254 1.440
C3 1.013 0.442 0.063
O4 1.112 1.786 -0.300
C5 2.081 -0.397 -0.641
S6 3.755 0.249 -0.399
C7 -0.364 -0.058 -0.333
C8 -1.130 0.606 -1.286
C9 -2.365 0.099 -1.676
C10 -2.811 -1.075 -1.101
F11 -4.003 -1.569 -1.474
C12 -2.075 -1.759 -0.151
C13 -0.843 -1.240 0.229
H14 0.563 2.091 2.115
H15 0.722 0.780 3.308
H16 -0.629 0.775 2.152
H17 2.056 1.998 -0.281
H18 1.903 -0.367 -1.714
H19 2.020 -1.429 -0.304
H20 3.771 0.086 0.928
H21 -0.761 1.525 -1.716
H22 -2.977 0.601 -2.412
H23 -2.465 -2.671 0.278
H24 -0.253 -1.749 0.979